## Bond strengths (calculated, gas phase, 298.15 K, ±0.03 eV)

### CC(=O)COC(=O)C(N)C(F)(F)F

bond: radicals formed | bond dissociation enthalpy (eV)
C-C: CC(=O)COC(=O)[CH]N + F[C](F)F | 3.317
C-H: CC(=O)COC(=O)[C](N)C(F)(F)F + [H] | 3.536
C-C: C[C]=O + [CH2]OC(=O)C(N)C(F)(F)F | 3.546
C-C: CC(=O)CO[C]=O + N[CH]C(F)(F)F | 3.612
C-O: [CH2]C(C)=O + NC(C([O])=O)C(F)(F)F | 3.633
C-N: CC(=O)COC(=O)[CH]C(F)(F)F + [NH2] | 3.705
C-C: [CH3] + NC(C(=O)OC[C]=O)C(F)(F)F | 3.723
C-H: CC(=O)[CH]OC(=O)C(N)C(F)(F)F + [H] | 4.004
C-H: [CH2]C(=O)COC(=O)C(N)C(F)(F)F + [H] | 4.197
C-O: CC(=O)C[O] + NC([C]=O)C(F)(F)F | 4.309
N-H: CC(=O)COC(=O)C([NH])C(F)(F)F + [H] | 4.539
C-F: CC(=O)COC(=O)C(N)[C](F)F + [F] | 5.529

### CCC(Cl)c1ccc(C(F)(F)F)cc1

C-Cl: CC[CH]c1ccc(C(F)(F)F)cc1 + [Cl] | 3.152
C-C: [CH2]C + FC(F)(F)c1ccc([CH]Cl)cc1 | 3.327
C-H: CC[C](Cl)c1ccc(C(F)(F)F)cc1 + [H] | 3.736
C-C: [CH3] + [CH2]C(Cl)c1ccc(C(F)(F)F)cc1 | 3.918
C-H: C[CH]C(Cl)c1ccc(C(F)(F)F)cc1 + [H] | 4.251
C-C: CC[CH]Cl + FC(F)(F)c1cc[c]cc1 | 4.366
C-H: [CH2]CC(Cl)c1ccc(C(F)(F)F)cc1 + [H] | 4.417
C-C: CCC(Cl)c1cc[c]cc1 + F[C](F)F | 4.797
C-H: CCC(Cl)c1[c]cc(C(F)(F)F)cc1 + [H] | 4.922
C-H: CCC(Cl)c1c[c]c(C(F)(F)F)cc1 + [H] | 4.954
C-F: CCC(Cl)c1ccc([C](F)F)cc1 + [F] | 5.158

### Cc1ccc2nc(C(F)(F)F)[nH]c2c1

C-H: [CH2]c1ccc2nc(C(F)(F)F)[nH]c2c1 + [H] | 3.869
N-H: Cc1ccc2c(c1)[N]C(C(F)(F)F)=N2 + [H] | 4.275
C-C: [CH3] + FC(F)(F)c1nc2cc[c]cc2[nH]1 | 4.495
C-C: Cc1ccc2n[c][nH]c2c1 + F[C](F)F | 4.793
C-H: Cc1[c]cc2nc(C(F)(F)F)[nH]c2c1 + [H] | 4.899
C-H: Cc1[c]c2[nH]c(C(F)(F)F)nc2cc1 + [H] | 4.936
C-H: Cc1c[c]c2nc(C(F)(F)F)[nH]c2c1 + [H] | 4.972
C-F: Cc1ccc2nc([C](F)F)[nH]c2c1 + [F] | 5.152

### CNC(=O)C(N)C(=O)OC

C-C: CN[C]=O + COC(=O)[CH]N | 2.999
C-H: CNC(=O)[C](N)C(=O)OC + [H] | 3.080
C-C: CNC(=O)[CH]N + CO[C]=O | 3.302
C-N: CNC(=O)[CH]C(=O)OC + [NH2] | 3.404
C-O: CNC(=O)C(N)C([O])=O + [CH3] | 3.829
C-H: [CH2]NC(=O)C(N)C(=O)OC + [H] | 4.048
C-N: [CH3] + COC(=O)C(N)C([NH])=O | 4.252
C-N: C[NH] + COC(=O)C(N)[C]=O | 4.311
C-H: [CH2]OC(=O)C(N)C(=O)NC + [H] | 4.336
C-O: CNC(=O)C(N)[C]=O + C[O] | 4.390
N-H: CNC(=O)C([NH])C(=O)OC + [H] | 4.411
N-H: C[N]C(=O)C(N)C(=O)OC + [H] | 4.751

### COc1[nH]c(C=Nc2nnon2)c2c1C1CCCCCC1C2

C-O: [CH3] + [O]c1[nH]c(C=Nc2nnon2)c2c1C1CCCCCC1C2 | 1.911
N-H: COC1=C2C(=C(C=Nc3nnon3)[N]1)CC1CCCCCC21 + [H] | 3.506
C-H: COc1[nH]c(C=Nc2nnon2)c2c1[C]1CCCCCC1C2 + [H] | 3.751
C-H: COc1[nH]c(C=Nc2nnon2)c2c1C1CCCCCC1[CH]2 + [H] | 3.754
C-H: COc1[nH]c(C=Nc2nnon2)c2c1C1CCCCC[C]1C2 + [H] | 4.043
C-H: COc1[nH]c(C=Nc2nnon2)c2c1C1CCC[CH]CC1C2 + [H] | 4.163
C-H: COc1[nH]c(C=Nc2nnon2)c2c1C1C[CH]CCCC1C2 + [H] | 4.165
C-H: COc1[nH]c(C=Nc2nnon2)c2c1C1[CH]CCCCC1C2 + [H] | 4.175
C-H: COc1[nH]c(C=Nc2nnon2)c2c1C1CCCC[CH]C1C2 + [H] | 4.176
C-H: [CH2]Oc1[nH]c(C=Nc2nnon2)c2c1C1CCCCCC1C2 + [H] | 4.198
C-H: COc1[nH]c(C=Nc2nnon2)c2c1C1CC[CH]CCC1C2 + [H] | 4.234
C-H: COc1[nH]c([C]=Nc2nnon2)c2c1C1CCCCCC1C2 + [H] | 4.454
C-O: C[O] + [c]1[nH]c(C=Nc2nnon2)c2c1C1CCCCCC1C2 | 4.619
C-N: COc1[nH]c(C=[N])c2c1C1CCCCCC1C2 + [c]1nnon1 | 4.729
C-C: COc1[nH][c]c2c1C1CCCCCC1C2 + [CH]=Nc1nnon1 | 5.471

### C#Cc1ccccc1OC(=O)C1(C#N)CCC1

C-O: C#Cc1ccccc1[O] + N#CC1([C]=O)CCC1 | 3.347
C-C: C#Cc1ccccc1O[C]=O + N#C[C]1CCC1 | 3.603
C-H: C#Cc1ccccc1OC(=O)C1(C#N)C[CH]C1 + [H] | 4.379
C-H: C#Cc1ccccc1OC(=O)C1(C#N)[CH]CC1 + [H] | 4.409
C-O: C#Cc1[c]cccc1 + N#CC1(C([O])=O)CCC1 | 4.507
C-C: C#Cc1ccccc1OC(=O)[C]1CCC1 + [C]#N | 4.843
C-H: C#Cc1cc[c]cc1OC(=O)C1(C#N)CCC1 + [H] | 4.919
C-H: C#Cc1c[c]ccc1OC(=O)C1(C#N)CCC1 + [H] | 4.929
C-H: C#Cc1[c]cccc1OC(=O)C1(C#N)CCC1 + [H] | 4.957
C-H: C#Cc1ccc[c]c1OC(=O)C1(C#N)CCC1 + [H] | 5.008
C-H: [C]#Cc1ccccc1OC(=O)C1(C#N)CCC1 + [H] | 5.664
C-C: [C]#C + N#CC1(C(=O)Oc2[c]cccc2)CCC1 | 6.136

### CC(C)c1ccc(C2CC2)nn1

C-C: [CH3] + C[CH]c1ccc(C2CC2)nn1 | 3.371
C-H: C[C](C)c1ccc(C2CC2)nn1 + [H] | 3.740
C-C: C[CH]C + [c]1ccc(C2CC2)nn1 | 4.303
C-H: CC(C)c1ccc([C]2CC2)nn1 + [H] | 4.392
C-H: [CH2]C(C)c1ccc(C2CC2)nn1 + [H] | 4.392
C-H: CC(C)c1ccc(C2[CH]C2)nn1 + [H] | 4.750
C-H: CC(C)c1[c]cc(C2CC2)nn1 + [H] | 4.771
C-H: CC(C)c1c[c]c(C2CC2)nn1 + [H] | 4.793
C-C: CC(C)c1cc[c]nn1 + [CH]1CC1 | 4.846